## Computed conformers (gas phase, atoms numbered as in the SMILES, hydrogens last, from a machine-learned potential, ±0.4 kJ/mol)

### CC(=O)NC[C@H](CN)c1ccco1

| conformer | shape | relative energy (kJ/mol) |
| --- | --- | --- |
| 1 | C1-C2-N4-C5 177°; C2-N4-C5-C6 -99°; N4-C5-C6-C7 62°; C5-C6-C7-N8 59°; C6-C7-N8-H23 -69°; hydrogen bond N8-H···O3 2.18 Å | 0.00 |
| 2 | C1-C2-N4-C5 177°; C2-N4-C5-C6 -77°; N4-C5-C6-C7 -48°; C5-C6-C7-N8 -45°; C6-C7-N8-H23 -62° | 3.82 |
| 3 | C1-C2-N4-C5 -175°; C2-N4-C5-C6 70°; N4-C5-C6-C7 -178°; C5-C6-C7-N8 -57°; C6-C7-N8-H23 -65° | 6.85 |
| 4 | C1-C2-N4-C5 -175°; C2-N4-C5-C6 79°; N4-C5-C6-C7 -176°; C5-C6-C7-N8 63°; C6-C7-N8-H23 -66° | 9.00 |
| 5 | C1-C2-N4-C5 -172°; C2-N4-C5-C6 76°; N4-C5-C6-C7 -176°; C5-C6-C7-N8 65°; C6-C7-N8-H23 54° | 9.05 |

### CC(=O)O[C@H](CN)CC=O

| conformer | shape | relative energy (kJ/mol) |
| --- | --- | --- |
| 1 | C1-C2-O4-C5 -172°; C2-O4-C5-C6 -104°; O4-C5-C6-N7 58°; C5-C6-N7-H17 51°; O4-C5-C8-C9 -66° | 0.00 |
| 2 | C1-C2-O4-C5 -178°; C2-O4-C5-C6 -150°; O4-C5-C6-N7 174°; C5-C6-N7-H17 -79°; O4-C5-C8-C9 -71° | 0.75 |
| 3 | C1-C2-O4-C5 179°; C2-O4-C5-C6 -160°; O4-C5-C6-N7 -169°; C5-C6-N7-H17 -61°; O4-C5-C8-C9 -155° | 2.19 |
| 4 | C1-C2-O4-C5 -179°; C2-O4-C5-C6 -157°; O4-C5-C6-N7 -66°; C5-C6-N7-H17 52°; O4-C5-C8-C9 177° | 2.55 |
| 5 | C1-C2-O4-C5 -179°; C2-O4-C5-C6 -82°; O4-C5-C6-N7 -179°; C5-C6-N7-H17 92°; O4-C5-C8-C9 -62° | 3.47 |

### CC(=O)O[C@H](CN)CCF

| conformer | shape | relative energy (kJ/mol) |
| --- | --- | --- |
| 1 | C1-C2-O4-C5 -180°; C2-O4-C5-C6 -158°; O4-C5-C6-N7 62°; C5-C6-N7-H17 -53°; O4-C5-C8-C9 -157° | 0.00 |
| 2 | C1-C2-O4-C5 -180°; C2-O4-C5-C6 -83°; O4-C5-C6-N7 -60°; C5-C6-N7-H17 55°; O4-C5-C8-C9 -65° | 0.41 |
| 3 | C1-C2-O4-C5 170°; C2-O4-C5-C6 -93°; O4-C5-C6-N7 54°; C5-C6-N7-H17 61°; O4-C5-C8-C9 -67° | 1.72 |
| 4 | C1-C2-O4-C5 -180°; C2-O4-C5-C6 -153°; O4-C5-C6-N7 64°; C5-C6-N7-H17 60°; O4-C5-C8-C9 60° | 4.22 |
| 5 | C1-C2-O4-C5 -179°; C2-O4-C5-C6 -85°; O4-C5-C6-N7 -68°; C5-C6-N7-H17 63°; O4-C5-C8-C9 177° | 4.51 |